**Electron affinities of radicals, calculated (gas phase, 298.15 K, from a machine-learned potential, ±0.6 kcal/mol)**

| radical | anion | electron affinity (kcal/mol) |
| --- | --- | --- |
| CCc1ccc([NH])nc1 | CCc1ccc([NH-])nc1 | 40.6 |
| [NH]C(=O)CNc1cccc(CO)c1 | [NH-]C(=O)CNc1cccc(CO)c1 | 80.5 |
| NC(=O)[CH]Nc1cccc(CO)c1 | NC(=O)[CH-]Nc1cccc(CO)c1 | 35.8 |
| NC(=O)C[N]c1cccc(CO)c1 | NC(=O)C[N-]c1cccc(CO)c1 | 54.8 |
| NC(=O)CNc1cccc(C[O])c1 | NC(=O)CNc1cccc(C[O-])c1 | 53.8 |
| COC(=O)C=CC(=O)O[O] | COC(=O)C=CC(=O)O[O-] | 63.0 |
| N#Cc1ccc(-c2ccnc([O])c2)cc1 | N#Cc1ccc(-c2ccnc([O-])c2)cc1 | 73.3 |
| CCc1c(C(=O)C2=N[N]C(C(C)(C)C)=C2)ccc(C)c1C(Br)=CS | CCc1c(C(=O)c2cc(C(C)(C)C)[n-]n2)ccc(C)c1C(Br)=CS | 84.9 |
| CCc1c(C(=O)c2cc(C(C)(C)C)[nH]n2)ccc(C)c1C(Br)=C[S] | CCc1c(C(=O)c2cc(C(C)(C)C)[nH]n2)ccc(C)c1C(Br)=C[S-] | 61.9 |